**Bond lengths and angles (computed, gas phase, atoms numbered as in the SMILES, hydrogens last)**

C[C@H]1C[C@H](C)N(C(=O)Nc2[nH]nc(N(C)C)c2Br)[C@@H]1S(N)(=O)=O:

bond	length (Å)
C1-C2	1.525
C2-C3	1.530
C3-C4	1.527
C4-C5	1.515
C4-N6	1.480
N6-C7	1.384
C7=O8	1.222
C7-N9	1.369
N9-C10	1.386
C10:N11	1.342
N11:N12	1.358
N12:C13	1.329
C13-N14	1.391
N14-C15	1.453
N14-C16	1.457
C13:C17	1.418
C17-Br18	1.865
N6-C19	1.446
C19-S20	1.803
S20-N21	1.638
S20=O22	1.427
S20=O23	1.435
C19-C2	1.533
C17:C10	1.378

angle	value (degrees)
C1-C2-C3	112.1
C1-C2-C19	109.5
C3-C2-C19	102.8
C2-C3-C4	105.0
C3-C4-C5	113.6
C3-C4-N6	103.2
C5-C4-N6	112.0
C4-N6-C7	116.8
C4-N6-C19	112.1
C7-N6-C19	122.6
N6-C7-O8	121.6
N6-C7-N9	115.1
O8-C7-N9	123.3
C7-N9-C10	122.6

C[C@H]1C[C@@H](C)N(C(=O)Nc2[nH]nc(N(C)C)c2Br)[C@@H]1S(N)(=O)=O:

bond	length (Å)
C1-C2	1.525
C2-C3	1.534
C3-C4	1.536
C4-C5	1.525
C4-N6	1.477
N6-C7	1.363
C7=O8	1.232
C7-N9	1.365
N9-C10	1.383
C10:N11	1.339
N11:N12	1.359
N12:C13	1.328
C13-N14	1.389
N14-C15	1.457
N14-C16	1.454
C13:C17	1.418
C17-Br18	1.867
N6-C19	1.446
C19-S20	1.839
S20-N21	1.627
S20=O22	1.429
S20=O23	1.430
C19-C2	1.528
C17:C10	1.377

angle	value (degrees)
C1-C2-C3	114.2
C1-C2-C19	110.4
C3-C2-C19	102.0
C2-C3-C4	105.8
C3-C4-C5	112.7
C3-C4-N6	102.9
C5-C4-N6	112.8
C4-N6-C7	124.7
C4-N6-C19	112.5
C7-N6-C19	118.8
N6-C7-O8	122.4
N6-C7-N9	116.0
O8-C7-N9	121.6
C7-N9-C10	124.2

O=C(O)C/N=C/C=C\c1ccncc1:

bond	length (Å)
O1=C2	1.198
C2-O3	1.338
C2-C4	1.522
C4-N5	1.449
N5=C6	1.277
C6-C7	1.455
C7=C8	1.345
C8-C9	1.471
C9:C10	1.395
C10:C11	1.390
C11:N12	1.334
N12:C13	1.336
C13:C14	1.388
C14:C9	1.396

angle	value (degrees)
O1-C2-O3	122.8
O1-C2-C4	122.6
O3-C2-C4	114.6
C2-C4-N5	110.8
C4-N5-C6	117.6
N5-C6-C7	120.5
C6-C7-C8	125.1
C7-C8-C9	126.6
C8-C9-C10	122.9
C8-C9-C14	120.0
C10-C9-C14	117.1
C9-C10-C11	119.2
C10-C11-N12	123.9
C11-N12-C13	116.7

O=C(O)C/N=C\C=C\c1ccncc1:

bond	length (Å)
O1=C2	1.199
C2-O3	1.334
C2-C4	1.523
C4-N5	1.453
N5=C6	1.277
C6-C7	1.455
C7=C8	1.344
C8-C9	1.462
C9:C10	1.394
C10:C11	1.390
C11:N12	1.333
N12:C13	1.338
C13:C14	1.386
C14:C9	1.397

angle	value (degrees)
O1-C2-O3	123.2
O1-C2-C4	122.1
O3-C2-C4	114.8
C2-C4-N5	110.5
C4-N5-C6	119.7
N5-C6-C7	127.3
C6-C7-C8	120.5
C7-C8-C9	126.2
C8-C9-C10	119.5
C8-C9-C14	123.5
C10-C9-C14	117.1
C9-C10-C11	119.4
C10-C11-N12	123.7
C11-N12-C13	116.7

COC(=O)C=C=CC[SiH3]:

bond	length (Å)
C1-O2	1.430
O2-C3	1.341
C3=O4	1.207
C3-C5	1.479
C5=C6	1.312
C6=C7	1.305
C7-C8	1.503
C8-Si9	1.881

angle	value (degrees)
C1-O2-C3	114.2
O2-C3-O4	123.8
O2-C3-C5	112.9
O4-C3-C5	123.4
C3-C5-C6	123.3
C5-C6-C7	179.1
C6-C7-C8	124.3
C7-C8-Si9	110.8